Isomers, computed (gas phase, 298.15 K)

C10H17NO2 (±0.02 eV)

| isomer | ΔH relative to the lowest isomer listed (eV) |
| --- | --- |
| CC(=O)N[C@@H]1CCC[C@H](C2CC2)O1 | 1.160 |
| CC[C@@H]1C[C@H](NC(C)=O)CCC1=O | 0.000 |
| O=C(O)[C@@H](NC1CCC1)C1CCC1 | 1.969 |
| CC(=O)N[C@@H]1CC[C@@H](C(C)C)C1=O | 0.060 |
| CC(=O)C[C@@H]1CC[C@@H](N(C)C)C1=O | 1.252 |

C8H17NS (±0.009 eV)

| isomer | ΔH relative to the lowest isomer listed (eV) |
| --- | --- |
| CN(C)[C@H]1CC[C@H](S)CC1 | 0.000 |
| CN(C)[C@H]1CC[C@@H](S)CC1 | 0.042 |

C10H11FO (±0.01 eV)

| isomer | ΔH relative to the lowest isomer listed (eV) |
| --- | --- |
| C[C@@H](O)/C=C\c1ccc(F)cc1 | 0.099 |
| C[C@@H](O)/C=C/c1ccc(F)cc1 | 0.000 |

C11H15F3 (±0.01 eV)

| isomer | ΔH relative to the lowest isomer listed (eV) |
| --- | --- |
| C=C[C@@H](C[C@H](C=C)C(F)(F)F)C(=C)C | 0.000 |
| C=C[C@H](C[C@H](C=C)C(=C)C)C(F)(F)F | 0.014 |

C11H14F2N2 (±0.011 eV)

| isomer | ΔH relative to the lowest isomer listed (eV) |
| --- | --- |
| C[C@@]12CCCC[C@@]1(C(F)F)c1[nH]cnc12 | 1.007 |
| C[C@@]12CCCC[C@]1(C(F)F)c1[nH]cnc12 | 0.000 |

C12H19F3N2S (±0.012 eV)

| isomer | ΔH relative to the lowest isomer listed (eV) |
| --- | --- |
| NC[C@@H]1C[C@@H]2[C@@H](F)[C@@H]3S[C@H]3[C@H](C(F)F)[C@H]2C[C@H]1N | 0.889 |
| NC[C@@H]1C[C@H]2[C@@H](F)[C@H]3S[C@@H]3[C@@H](C(F)F)[C@@H]2C[C@H]1N | 1.173 |
| NC[C@@H]1C[C@@H]2[C@@H](F)[C@@H]3S[C@H]3[C@@H](C(F)F)[C@@H]2C[C@@H]1N | 1.187 |
| NC[C@@H]1C[C@H]2[C@@H](F)[C@@H]3S[C@@H]3[C@H](C(F)F)[C@H]2C[C@@H]1N | 0.000 |

C4H6O3S (±0.016 eV)

| isomer | ΔH relative to the lowest isomer listed (eV) |
| --- | --- |
| C[S@@](=O)CC(O)=C=O | 2.708 |
| COC(=O)C(=O)CS | 0.955 |
| CSC(=O)CC(=O)O | 0.000 |
| CC(=C=O)S(C)(=O)=O | 1.804 |

C5H8O3 (±0.008 eV)

| isomer | ΔH relative to the lowest isomer listed (eV) |
| --- | --- |
| C[C@@H](O)/C=C\C(=O)O | 0.021 |
| C[C@@H](O)/C=C/C(=O)O | 0.000 |